# Computed conformers (gas phase, atoms numbered as in the SMILES, hydrogens last, machine-learned potential, ±0.1 kcal/mol)

## CP(C)[C@H]1CNCO[C@@H]1NN

conformer	shape	relative energy (kcal/mol)
1	C1-P2-C4-C5 164°; O8-C9-N10-N11 -56°; C9-N10-N11-H26 31°; P2 on C4 equatorial; N10 on C9 equatorial	0.00
2	C1-P2-C4-C5 153°; O8-C9-N10-N11 63°; C9-N10-N11-H26 163°; P2 on C4 equatorial; N10 on C9 equatorial	2.99
3	C1-P2-C4-C5 -97°; O8-C9-N10-N11 63°; C9-N10-N11-H26 166°; P2 on C4 equatorial; N10 on C9 equatorial	3.52
4	C1-P2-C4-C5 30°; O8-C9-N10-N11 62°; C9-N10-N11-H26 163°; P2 on C4 equatorial; N10 on C9 equatorial	4.28
5	C1-P2-C4-C5 67°; O8-C9-N10-N11 51°; C9-N10-N11-H26 89°	5.90

## CP(C)[C@H]1CNN[C@@H]1[N+](=O)[O-]

conformer	shape	relative energy (kcal/mol)
1	C1-P2-C4-C5 -179°; N7-C8-N9-O10 171°	0.00
2	C1-P2-C4-C5 50°; N7-C8-N9-O10 122°	1.26
3	C1-P2-C4-C5 -87°; N7-C8-N9-O10 -48°	4.08
4	C1-P2-C4-C5 -40°; N7-C8-N9-O10 142°	6.91

## CP(C)[C@H]1CO[C@@H](C(C)(C)C)C1

conformer	shape	relative energy (kcal/mol)
1	C1-P2-C4-C5 72°; O6-C7-C8-C9 -62°	0.00
2	C1-P2-C4-C5 -177°; O6-C7-C8-C9 -60°	1.32
3	C1-P2-C4-C5 -53°; O6-C7-C8-C9 -180°	1.43

## CP(C)[C@H]1CO[C@](C)(C(=O)[C@H]2CCc3[nH]nnc3C2)C1

conformer	shape	relative energy (kcal/mol)
1	C1-P2-C4-C5 180°; O6-C7-C9-O10 -157°; C7-C9-C11-C12 145°	0.00
2	C1-P2-C4-C5 -80°; O6-C7-C9-O10 -175°; C7-C9-C11-C12 70°	0.17
3	C1-P2-C4-C5 70°; O6-C7-C9-O10 -148°; C7-C9-C11-C12 140°	0.55
4	C1-P2-C4-C5 -56°; O6-C7-C9-O10 -176°; C7-C9-C11-C12 72°	0.60
5	C1-P2-C4-C5 73°; O6-C7-C9-O10 -157°; C7-C9-C11-C12 -79°	0.83

## CP(C)[C@H]1CO[C@](C)(C(=O)[C@@H]2CCc3[nH]nnc3C2)C1

conformer	shape	relative energy (kcal/mol)
1	C1-P2-C4-C5 71°; O6-C7-C9-O10 -148°; C7-C9-C11-C12 -99°	0.00
2	C1-P2-C4-C5 -179°; O6-C7-C9-O10 -146°; C7-C9-C11-C12 -101°	1.19
3	C1-P2-C4-C5 -178°; O6-C7-C9-O10 -169°; C7-C9-C11-C12 -168°	1.57

## CP(C)[C@H]1CO[C@]2(/C=C\c3c(N)c(C(=O)O)cc4cocc34)C[C@H]12

conformer	shape	relative energy (kcal/mol)
1	C1-P2-C4-C5 170°; O6-C7-C8-C9 121°; C8-C9-C10-C11 -63°; C10-C11-N12-H36 -15°; C11-C13-C14-O15 -17°; hydrogen bond N12-H···O15 1.94 Å	0.00
2	C1-P2-C4-C5 168°; O6-C7-C8-C9 -118°; C8-C9-C10-C11 53°; C10-C11-N12-H36 162°; C11-C13-C14-O15 11°; hydrogen bond N12-H···O15 1.92 Å	0.77
3	C1-P2-C4-C5 -174°; O6-C7-C8-C9 -19°; C8-C9-C10-C11 -58°; C10-C11-N12-H36 21°; C11-C13-C14-O15 11°; hydrogen bond N12-H···O15 1.93 Å	0.85
4	C1-P2-C4-C5 -177°; O6-C7-C8-C9 40°; C8-C9-C10-C11 -87°; C10-C11-N12-H36 162°; C11-C13-C14-O15 9°; hydrogen bond N12-H···O15 1.93 Å	1.49
5	C1-P2-C4-C5 -76°; O6-C7-C8-C9 178°; C8-C9-C10-C11 -89°; C10-C11-N12-H36 161°; C11-C13-C14-O15 11°; hydrogen bond N12-H···O15 1.94 Å	1.68